**Computed bond strengths (isolated molecules, 298.15 K, machine-learned potential, ±1.8 kJ/mol)**

**S=CCCl**

bond	radicals formed	bond dissociation enthalpy (kJ/mol)
C-Cl	[CH2]C=S + [Cl] (chlorine atom)	261.8
C-H	S=C[CH]Cl + [H] (hydrogen atom)	322.9
C-C	[CH]=S + [CH2]Cl	340.8
C-H	S=[C]CCl + [H] (hydrogen atom)	388.9

**Oc1nnns1**

bond	radicals formed	bond dissociation enthalpy (kJ/mol)
O-H	[O]c1nnns1 + [H] (hydrogen atom)	385.2
C-O	[OH] (hydroxyl radical) + [c]1nnns1	484.2

**O=C(O)N1CC1F**

bond	radicals formed	bond dissociation enthalpy (kJ/mol)
C-N	O=[C]O + FC1C[N]1	381.5
C-H	O=C(O)N1[CH]C1F + [H] (hydrogen atom)	444.3
C-H	O=C(O)N1C[C]1F + [H] (hydrogen atom)	453.7
C-O	O=[C]N1CC1F + [OH] (hydroxyl radical)	458.8
O-H	[O]C(=O)N1CC1F + [H] (hydrogen atom)	459.8
C-F	O=C(O)N1[CH]C1 + [F] (fluorine atom)	503.5